# Reaction energies, computed (isolated molecules, 298.15 K, from a machine-learned potential, ±3 kJ/mol)

reaction                                                                                   type                                                 ΔH (kJ/mol)
N#CCSCc1ccccc1 + hydrogen peroxide (OO) -> N#CCS(=O)Cc1ccccc1 + water (O)                  oxidation of the sulfur atom with hydrogen peroxide  -215.1
N#CCSCc1ccccc1 + chlorine (ClCl) -> N#CCSCc1cccc(Cl)c1 + hydrogen chloride (Cl)            chlorination of the aromatic ring                    -122.3
N#Cc1ccc(CSCBr)cc1 + methane (C) -> hydrogen cyanide (C#N) + Cc1ccc(CSCBr)cc1              exchange of groups with methane                      35.8
N#Cc1ccc(CSCBr)cc1 + hydrogen chloride (Cl) -> N#Cc1ccc(CSCCl)cc1 + hydrogen bromide (Br)  exchange of bromine for chlorine                     10.9